# Bond dissociation enthalpy by substituent (calculated, isolated molecules, 298.15 K, ±2 kJ/mol)

substituent	molecule	product	bond dissociation enthalpy (kJ/mol)
carbamoyl	N#CC1CCN(C(N)=O)CC1	N#C[C]1CCN(C(N)=O)CC1 + [H]	376
bromo	N#CC1CCN(Br)CC1	N#C[C]1CCN(Br)CC1 + [H]	377
methoxycarbonyl	COC(=O)N1CCC(C#N)CC1	COC(=O)N1CC[C](C#N)CC1 + [H]	378
ethynyl	C#CN1CCC(C#N)CC1	C#CN1CC[C](C#N)CC1 + [H]	378
H	N#CC1CCNCC1	N#C[C]1CCNCC1 + [H]	379
isopropyl	CC(C)N1CCC(C#N)CC1	CC(C)N1CC[C](C#N)CC1 + [H]	379
tert-butyl	CC(C)(C)N1CCC(C#N)CC1	CC(C)(C)N1CC[C](C#N)CC1 + [H]	379
methyl	CN1CCC(C#N)CC1	CN1CC[C](C#N)CC1 + [H]	379
methylthio	CSN1CCC(C#N)CC1	CSN1CC[C](C#N)CC1 + [H]	379
ethyl	CCN1CCC(C#N)CC1	CCN1CC[C](C#N)CC1 + [H]	379
cyclopropyl	N#CC1CCN(C2CC2)CC1	N#C[C]1CCN(C2CC2)CC1 + [H]	379
acetyl	CC(=O)N1CCC(C#N)CC1	CC(=O)N1CC[C](C#N)CC1 + [H]	379
benzyl	N#CC1CCN(Cc2ccccc2)CC1	N#C[C]1CCN(Cc2ccccc2)CC1 + [H]	380
hydroxymethyl	N#CC1CCN(CO)CC1	N#C[C]1CCN(CO)CC1 + [H]	380
methylsulfonyl	CS(=O)(=O)N1CCC(C#N)CC1	CS(=O)(=O)N1CC[C](C#N)CC1 + [H]	380
aminomethyl	N#CC1CCN(CN)CC1	N#C[C]1CCN(CN)CC1 + [H]	380
carboxy	N#CC1CCN(C(=O)O)CC1	N#C[C]1CCN(C(=O)O)CC1 + [H]	380
phenyl	N#CC1CCN(c2ccccc2)CC1	N#C[C]1CCN(c2ccccc2)CC1 + [H]	380
amino	N#CC1CCN(N)CC1	N#C[C]1CCN(N)CC1 + [H]	380
dimethylamino	CN(C)N1CCC(C#N)CC1	CN(C)N1CC[C](C#N)CC1 + [H]	380
vinyl	C=CN1CCC(C#N)CC1	C=CN1CC[C](C#N)CC1 + [H]	380
formyl	N#CC1CCN(C=O)CC1	N#C[C]1CCN(C=O)CC1 + [H]	381
methoxy	CON1CCC(C#N)CC1	CON1CC[C](C#N)CC1 + [H]	381
hydroxy	N#CC1CCN(O)CC1	N#C[C]1CCN(O)CC1 + [H]	381
mercapto	N#CC1CCN(S)CC1	N#C[C]1CCN(S)CC1 + [H]	381
chloro	N#CC1CCN(Cl)CC1	N#C[C]1CCN(Cl)CC1 + [H]	381
cyano	N#CC1CCN(C#N)CC1	N#C[C]1CCN(C#N)CC1 + [H]	381
fluoro	N#CC1CCN(F)CC1	N#C[C]1CCN(F)CC1 + [H]	381
trifluoromethyl	N#CC1CCN(C(F)(F)F)CC1	N#C[C]1CCN(C(F)(F)F)CC1 + [H]	381
nitro	N#CC1CCN([N+](=O)[O-])CC1	N#C[C]1CCN([N+](=O)[O-])CC1 + [H]	381
acetoxy	CC(=O)ON1CCC(C#N)CC1	CC(=O)ON1CC[C](C#N)CC1 + [H]	382
acetamido	CC(=O)NN1CCC(C#N)CC1	CC(=O)NN1CC[C](C#N)CC1 + [H]	382

substituent	molecule	product	bond dissociation enthalpy (kJ/mol)
trifluoromethyl	NC(=O)C(O)C(=O)OCC(F)(F)F	NC(=O)C([O])C(=O)OCC(F)(F)F + [H]	458
acetoxy	CC(=O)OCOC(=O)C(O)C(N)=O	CC(=O)OCOC(=O)C([O])C(N)=O + [H]	459
hydroxy	NC(=O)C(O)C(=O)OCO	NC(=O)C([O])C(=O)OCO + [H]	459
fluoro	NC(=O)C(O)C(=O)OCF	NC(=O)C([O])C(=O)OCF + [H]	459
methyl	CCOC(=O)C(O)C(N)=O	CCOC(=O)C([O])C(N)=O + [H]	460
mercapto	NC(=O)C(O)C(=O)OCS	NC(=O)C([O])C(=O)OCS + [H]	460
ethyl	CCCOC(=O)C(O)C(N)=O	CCCOC(=O)C([O])C(N)=O + [H]	460
cyclopropyl	NC(=O)C(O)C(=O)OCC1CC1	NC(=O)C([O])C(=O)OCC1CC1 + [H]	460
ethynyl	C#CCOC(=O)C(O)C(N)=O	C#CCOC(=O)C([O])C(N)=O + [H]	460
H	COC(=O)C(O)C(N)=O	COC(=O)C([O])C(N)=O + [H]	460
bromo	NC(=O)C(O)C(=O)OCBr	NC(=O)C([O])C(=O)OCBr + [H]	460
cyano	N#CCOC(=O)C(O)C(N)=O	N#CCOC(=O)C([O])C(N)=O + [H]	461
vinyl	C=CCOC(=O)C(O)C(N)=O	C=CCOC(=O)C([O])C(N)=O + [H]	461
chloro	NC(=O)C(O)C(=O)OCCl	NC(=O)C([O])C(=O)OCCl + [H]	461
methylsulfonyl	CS(=O)(=O)COC(=O)C(O)C(N)=O	CS(=O)(=O)COC(=O)C([O])C(N)=O + [H]	461
amino	NCOC(=O)C(O)C(N)=O	NCOC(=O)C([O])C(N)=O + [H]	461
benzyl	NC(=O)C(O)C(=O)OCCc1ccccc1	NC(=O)C([O])C(=O)OCCc1ccccc1 + [H]	462
tert-butyl	CC(C)(C)COC(=O)C(O)C(N)=O	CC(C)(C)COC(=O)C([O])C(N)=O + [H]	462
isopropyl	CC(C)COC(=O)C(O)C(N)=O	CC(C)COC(=O)C([O])C(N)=O + [H]	462
nitro	NC(=O)C(O)C(=O)OC[N+](=O)[O-]	NC(=O)C([O])C(=O)OC[N+](=O)[O-] + [H]	462
hydroxymethyl	NC(=O)C(O)C(=O)OCCO	NC(=O)C([O])C(=O)OCCO + [H]	462
methoxy	COCOC(=O)C(O)C(N)=O	COCOC(=O)C([O])C(N)=O + [H]	462
phenyl	NC(=O)C(O)C(=O)OCc1ccccc1	NC(=O)C([O])C(=O)OCc1ccccc1 + [H]	463
formyl	NC(=O)C(O)C(=O)OCC=O	NC(=O)C([O])C(=O)OCC=O + [H]	463
aminomethyl	NCCOC(=O)C(O)C(N)=O	NCCOC(=O)C([O])C(N)=O + [H]	463
dimethylamino	CN(C)COC(=O)C(O)C(N)=O	CN(C)COC(=O)C([O])C(N)=O + [H]	463
carbamoyl	NC(=O)COC(=O)C(O)C(N)=O	NC(=O)COC(=O)C([O])C(N)=O + [H]	464
methylthio	CSCOC(=O)C(O)C(N)=O	CSCOC(=O)C([O])C(N)=O + [H]	464
acetamido	CC(=O)NCOC(=O)C(O)C(N)=O	CC(=O)NCOC(=O)C([O])C(N)=O + [H]	466
acetyl	CC(=O)COC(=O)C(O)C(N)=O	CC(=O)COC(=O)C([O])C(N)=O + [H]	466
methoxycarbonyl	COC(=O)COC(=O)C(O)C(N)=O	COC(=O)COC(=O)C([O])C(N)=O + [H]	467
carboxy	NC(=O)C(O)C(=O)OCC(=O)O	NC(=O)C([O])C(=O)OCC(=O)O + [H]	468

substituent	molecule	product	bond dissociation enthalpy (kJ/mol)
vinyl	C=CCOC(=O)c1cccc(NC(C)=O)c1	[CH2]C=C + CC(=O)Nc1cccc(C([O])=O)c1	310
ethynyl	C#CCOC(=O)c1cccc(NC(C)=O)c1	C#C[CH2] + CC(=O)Nc1cccc(C([O])=O)c1	313
cyano	CC(=O)Nc1cccc(C(=O)OCC#N)c1	CC(=O)Nc1cccc(C([O])=O)c1 + [CH2]C#N	321
formyl	CC(=O)Nc1cccc(C(=O)OCC=O)c1	CC(=O)Nc1cccc(C([O])=O)c1 + [CH2]C=O	334
methylthio	CSCOC(=O)c1cccc(NC(C)=O)c1	[CH2]SC + CC(=O)Nc1cccc(C([O])=O)c1	338
acetyl	CC(=O)COC(=O)c1cccc(NC(C)=O)c1	[CH2]C(C)=O + CC(=O)Nc1cccc(C([O])=O)c1	343
carboxy	CC(=O)Nc1cccc(C(=O)OCC(=O)O)c1	CC(=O)Nc1cccc(C([O])=O)c1 + [CH2]C(=O)O	346
methoxycarbonyl	COC(=O)COC(=O)c1cccc(NC(C)=O)c1	[CH2]C(=O)OC + CC(=O)Nc1cccc(C([O])=O)c1	348
mercapto	CC(=O)Nc1cccc(C(=O)OCS)c1	CC(=O)Nc1cccc(C([O])=O)c1 + [CH2]S	349
bromo	CC(=O)Nc1cccc(C(=O)OCBr)c1	CC(=O)Nc1cccc(C([O])=O)c1 + [CH2]Br	358
carbamoyl	CC(=O)Nc1cccc(C(=O)OCC(N)=O)c1	CC(=O)Nc1cccc(C([O])=O)c1 + [CH2]C(N)=O	359
chloro	CC(=O)Nc1cccc(C(=O)OCCl)c1	CC(=O)Nc1cccc(C([O])=O)c1 + [CH2]Cl	360
acetamido	CC(=O)NCOC(=O)c1cccc(NC(C)=O)c1	[CH2]NC(C)=O + CC(=O)Nc1cccc(C([O])=O)c1	364
cyclopropyl	CC(=O)Nc1cccc(C(=O)OCC2CC2)c1	CC(=O)Nc1cccc(C([O])=O)c1 + [CH2]C1CC1	365
nitro	CC(=O)Nc1cccc(C(=O)OC[N+](=O)[O-])c1	CC(=O)Nc1cccc(C([O])=O)c1 + [CH2][N+](=O)[O-]	366
H	COC(=O)c1cccc(NC(C)=O)c1	[CH3] + CC(=O)Nc1cccc(C([O])=O)c1	367
methylsulfonyl	CC(=O)Nc1cccc(C(=O)OCS(C)(=O)=O)c1	CC(=O)Nc1cccc(C([O])=O)c1 + [CH2]S(C)(=O)=O	368
trifluoromethyl	CC(=O)Nc1cccc(C(=O)OCC(F)(F)F)c1	CC(=O)Nc1cccc(C([O])=O)c1 + [CH2]C(F)(F)F	368
amino	CC(=O)Nc1cccc(C(=O)OCN)c1	CC(=O)Nc1cccc(C([O])=O)c1 + [CH2]N	372
methoxy	COCOC(=O)c1cccc(NC(C)=O)c1	[CH2]OC + CC(=O)Nc1cccc(C([O])=O)c1	376
methyl	CCOC(=O)c1cccc(NC(C)=O)c1	[CH2]C + CC(=O)Nc1cccc(C([O])=O)c1	376
ethyl	CCCOC(=O)c1cccc(NC(C)=O)c1	[CH2]CC + CC(=O)Nc1cccc(C([O])=O)c1	377
acetoxy	CC(=O)Nc1cccc(C(=O)OCOC(C)=O)c1	CC(=O)Nc1cccc(C([O])=O)c1 + [CH2]OC(C)=O	378
hydroxymethyl	CC(=O)Nc1cccc(C(=O)OCCO)c1	CC(=O)Nc1cccc(C([O])=O)c1 + [CH2]CO	378
isopropyl	CC(=O)Nc1cccc(C(=O)OCC(C)C)c1	CC(=O)Nc1cccc(C([O])=O)c1 + [CH2]C(C)C	379
aminomethyl	CC(=O)Nc1cccc(C(=O)OCCN)c1	CC(=O)Nc1cccc(C([O])=O)c1 + [CH2]CN	379
tert-butyl	CC(=O)Nc1cccc(C(=O)OCC(C)(C)C)c1	CC(=O)Nc1cccc(C([O])=O)c1 + [CH2]C(C)(C)C	382
hydroxy	CC(=O)Nc1cccc(C(=O)OCO)c1	CC(=O)Nc1cccc(C([O])=O)c1 + [CH2]O	390
fluoro	CC(=O)Nc1cccc(C(=O)OCF)c1	CC(=O)Nc1cccc(C([O])=O)c1 + [CH2]F	393